# Calculated electron affinities of radicals (isolated molecules, 298.15 K, from a machine-learned potential, ±0.02 eV)

| radical | anion | electron affinity (eV) |
| --- | --- | --- |
| [O]NC1CCCC(Cl)C1 | [O-]NC1CCCC(Cl)C1 | 0.789 |
| O[N]C1CCCC(Cl)C1 | O[N-]C1CCCC(Cl)C1 | 0.684 |